# Bond lengths and angles (computed, isolated molecules, atoms numbered as in the SMILES, hydrogens last)

## NS(=O)(=O)c1nsnc1/C(C#CNO)=N/O

bond: length (Å)
N1-S2: 1.622
S2=O3: 1.418
S2=O4: 1.421
S2-C5: 1.788
C5:N6: 1.317
N6:S7: 1.622
S7:N8: 1.620
N8:C9: 1.324
C9-C10: 1.474
C10-C11: 1.416
C11#C12: 1.209
C12-N13: 1.345
N13-O14: 1.427
C10=N15: 1.289
N15-O16: 1.384
C9:C5: 1.436

angle: value (degrees)
N1-S2-O3: 107.3
N1-S2-O4: 107.7
N1-S2-C5: 105.4
O3-S2-O4: 122.7
O3-S2-C5: 107.1
O4-S2-C5: 105.4
S2-C5-N6: 118.1
S2-C5-C9: 128.2
N6-C5-C9: 113.6
C5-N6-S7: 107.1
N6-S7-N8: 99.2
S7-N8-C9: 107.6
N8-C9-C10: 118.5
N8-C9-C5: 112.4

## NS(=O)(=O)c1oc(C(=O)NCC(=O)Nc2ncsn2)nc1O

bond: length (Å)
N1-S2: 1.620
S2=O3: 1.433
S2=O4: 1.417
S2-C5: 1.724
C5:O6: 1.371
O6:C7: 1.338
C7-C8: 1.495
C8=O9: 1.213
C8-N10: 1.349
N10-C11: 1.441
C11-C12: 1.520
C12=O13: 1.208
C12-N14: 1.390
N14-C15: 1.376
C15:N16: 1.370
N16:C17: 1.305
C17:S18: 1.700
S18:N19: 1.649
C7:N20: 1.301
N20:C21: 1.371
C21-O22: 1.325
C21:C5: 1.366
N19:C15: 1.315

angle: value (degrees)
N1-S2-O3: 107.0
N1-S2-O4: 106.1
N1-S2-C5: 108.4
O3-S2-O4: 122.6
O3-S2-C5: 101.6
O4-S2-C5: 110.4
S2-C5-O6: 122.6
S2-C5-C21: 129.3
O6-C5-C21: 108.1
C5-O6-C7: 103.5
O6-C7-C8: 117.8
O6-C7-N20: 115.5
C8-C7-N20: 126.7
C7-C8-O9: 121.7

## NS(=O)(=O)c1occc1Cl

bond: length (Å)
N1-S2: 1.626
S2=O3: 1.419
S2=O4: 1.419
S2-C5: 1.749
C5:O6: 1.361
O6:C7: 1.355
C7:C8: 1.354
C8:C9: 1.429
C9-Cl10: 1.700
C9:C5: 1.363

angle: value (degrees)
N1-S2-O3: 107.0
N1-S2-O4: 106.1
N1-S2-C5: 106.3
O3-S2-O4: 123.5
O3-S2-C5: 105.8
O4-S2-C5: 107.1
S2-C5-O6: 116.1
S2-C5-C9: 134.0
O6-C5-C9: 109.9
C5-O6-C7: 106.9
O6-C7-C8: 111.1
C7-C8-C9: 105.7
C8-C9-Cl10: 124.9
C8-C9-C5: 106.5

## NS(=O)(=O)c1onnc1N[C@@H](F)c1ccccc1

bond: length (Å)
N1-S2: 1.618
S2=O3: 1.425
S2=O4: 1.417
S2-C5: 1.741
C5:O6: 1.347
O6:N7: 1.405
N7:N8: 1.260
N8:C9: 1.379
C9-N10: 1.373
N10-C11: 1.422
C11-F12: 1.399
C11-C13: 1.506
C13:C14: 1.394
C14:C15: 1.389
C15:C16: 1.391
C16:C17: 1.389
C17:C18: 1.392
C9:C5: 1.360
C18:C13: 1.391

angle: value (degrees)
N1-S2-O3: 107.2
N1-S2-O4: 106.6
N1-S2-C5: 106.9
O3-S2-O4: 123.2
O3-S2-C5: 103.3
O4-S2-C5: 108.7
S2-C5-O6: 120.7
S2-C5-C9: 130.6
O6-C5-C9: 108.6
C5-O6-N7: 105.9
O6-N7-N8: 109.1
N7-N8-C9: 110.3
N8-C9-N10: 122.1
N8-C9-C5: 106.1

## NS(=O)(=O)c1sncc1[C@@H](COC(F)F)OC(F)(F)F

bond: length (Å)
N1-S2: 1.625
S2=O3: 1.425
S2=O4: 1.425
S2-C5: 1.754
C5:S6: 1.703
S6:N7: 1.633
N7:C8: 1.320
C8:C9: 1.416
C9-C10: 1.499
C10-C11: 1.527
C11-O12: 1.430
O12-C13: 1.347
C13-F14: 1.364
C13-F15: 1.351
C10-O16: 1.443
O16-C17: 1.342
C17-F18: 1.335
C17-F19: 1.324
C17-F20: 1.333
C9:C5: 1.377

angle: value (degrees)
N1-S2-O3: 109.1
N1-S2-O4: 107.1
N1-S2-C5: 104.3
O3-S2-O4: 122.2
O3-S2-C5: 107.3
O4-S2-C5: 105.4
S2-C5-S6: 119.2
S2-C5-C9: 131.3
S6-C5-C9: 109.5
C5-S6-N7: 95.1
S6-N7-C8: 109.6
N7-C8-C9: 116.9
C8-C9-C10: 122.5
C8-C9-C5: 109.0